Reaction enthalpies from bond strengths, computed (isolated molecules, 298.15 K, bond dissociation enthalpies in kcal/mol, ±0.4 kcal/mol)

CC(C)C(Cl)Cl + [H][H] → CCC(Cl)Cl + C; broken C-C in CC(C)C(Cl)Cl 88.6, H-H in [H][H] 104.1; formed C-H in CCC(Cl)Cl 99.0, C-H in C 104.7; ΔH 192.7 - 203.7 = -11.0 kcal/mol